**Geometry (computed, isolated molecules, Å, at the energy minimum)**

21
C8H9NO2S
C 2.7165 -0.5169 -1.1029
O 1.7443 -1.1831 -0.4071
H 3.8519 -2.2950 -1.3836
H 0.0863 -0.8547 -2.4690
C 4.0043 -1.2763 -1.0347
N -1.5239 -0.0088 -1.4914
H -3.9300 1.9419 2.9460
C -3.5248 1.5571 2.0139
H -3.0125 0.8236 -0.3556
C -0.2951 -0.5108 -1.5173
C 0.4879 -0.5941 -0.3712
O 2.5306 0.5244 -1.6620
H 0.6087 -0.2189 1.7285
H -3.4641 2.3682 1.2926
H -4.1710 0.7653 1.6435
H 4.7485 -0.7745 -1.6417
C -1.2932 0.3770 0.8721
C -2.0091 0.4256 -0.3231
S -1.8924 0.9304 2.4258
H 4.3376 -1.3283 -0.0003
C -0.0002 -0.1521 0.8373

Structure: CSc1cncc(OC(C)=O)c1

17
C6H6N2O2S
H 2.2169 -1.2569 3.1195
H 0.5940 -1.5264 2.4641
O -3.2092 1.4296 -1.2344
H 2.2340 -0.6024 -1.9812
N 0.4152 0.1708 -2.5284
C 1.4733 -0.8882 2.4181
N -2.4654 1.0034 -0.3653
C -0.7883 0.5826 -2.1161
C -0.2613 0.0730 0.1891
C 0.9885 -0.3517 -0.2398
C 1.2671 -0.2780 -1.6150
O -2.7419 0.9328 0.8236
H -1.4808 0.9492 -2.8576
S 2.2525 -0.9706 0.8025
H -0.5730 0.0562 1.2207
H 1.2156 0.1356 2.6788
C -1.1370 0.5408 -0.7787

Structure: CSc1cncc([N+](=O)[O-])c1

14
C6H6BrN
C -0.6062 -1.1884 -0.2315
H 0.9970 -0.9027 2.3369
C 0.0555 -0.4184 2.0772
H 0.0125 0.5315 2.6063
Br 0.9641 2.5893 -2.2790
H -1.0003 -2.0988 0.2044
H -0.3187 0.0926 -3.2093
H 0.8701 1.7390 0.5657
C -0.2363 0.0190 -2.1336
N -0.7039 -1.0880 -1.5579
C 0.4324 0.9405 -0.0176
H -0.7537 -1.0494 2.4393
C 0.3327 1.0483 -1.3949
C -0.0454 -0.2146 0.5939

Structure: Cc1cncc(Br)c1